## Calculated bond dissociation enthalpy by substituent (isolated molecules, 298.15 K, ±0.6 kcal/mol)

substituent	molecule	product	bond dissociation enthalpy (kcal/mol)
vinyl	C=CCC(OC)(OC)C(=O)OC	[CH2]OC(CC=C)(OC)C(=O)OC + [H]	95.7
H	COC(=O)C(C)(OC)OC	[CH2]OC(C)(OC)C(=O)OC + [H]	96.6
trimethylsilyl	COC(=O)C(C[Si](C)(C)C)(OC)OC	[CH2]OC(C[Si](C)(C)C)(OC)C(=O)OC + [H]	96.6
ethynyl	C#CCC(OC)(OC)C(=O)OC	C#CCC(O[CH2])(OC)C(=O)OC + [H]	97.5
acetoxy	COC(=O)C(COC(C)=O)(OC)OC	[CH2]OC(COC(C)=O)(OC)C(=O)OC + [H]	97.5
methylthio	COC(=O)C(CSC)(OC)OC	[CH2]OC(CSC)(OC)C(=O)OC + [H]	97.8

substituent	molecule	product	bond dissociation enthalpy (kcal/mol)
acetyl	CC#CCOCC(C)=O	CC#CCO[CH]C(C)=O + [H]	84.9
silyl	CC#CCOC[SiH3]	CC#CCO[CH][SiH3] + [H]	90.7
ethyl	CC#CCOCCC	CC#CCO[CH]CC + [H]	95.7
tert-butyl	CC#CCOCC(C)(C)C	CC#CCO[CH]C(C)(C)C + [H]	96.3
H	CC#CCOC	[CH2]OCC#CC + [H]	96.7
bromo	CC#CCOCBr	CC#CCO[CH]Br + [H]	98.0

substituent	molecule	product	bond dissociation enthalpy (kcal/mol)
cyanomethyl	N#CCCC(CO)c1ccc(N)cc1	[CH2]C(CCC#N)c1ccc(N)cc1 + [OH]	94.9
isopropyl	CC(C)CC(CO)c1ccc(N)cc1	[CH2]C(CC(C)C)c1ccc(N)cc1 + [OH]	95.0
chloromethyl	Nc1ccc(C(CO)CCCl)cc1	[CH2]C(CCCl)c1ccc(N)cc1 + [OH]	95.2
allyl	C=CCCC(CO)c1ccc(N)cc1	[CH2]C(CCC=C)c1ccc(N)cc1 + [OH]	95.6
ethyl	CCCC(CO)c1ccc(N)cc1	[CH2]C(CCC)c1ccc(N)cc1 + [OH]	95.6
H	CC(CO)c1ccc(N)cc1	[CH2]C(C)c1ccc(N)cc1 + [OH]	95.8